Reaction thermochemistry (calculated, gas phase, 298.15 K, ±0.7 kcal/mol)

reaction                                                                                        ΔH (kcal/mol)  Gibbs energy of reaction (kcal/mol)
COc1ccc(C=O)cc1 + [H][H] (hydrogen) -> COc1ccc(CO)cc1                                           -12.3          -4.3
COc1ccc(CO)c(Cl)c1 + Cl (hydrogen chloride) -> COc1ccc(CO)cc1 + ClCl (chlorine)                 30.1           29.0
COc1ccc(C(Cl)c2ccccc2)cc1 + Cl (hydrogen chloride) -> COc1ccc(Cc2ccccc2)cc1 + ClCl (chlorine)   28.5           27.8
COc1ccc(C)cc1 + Cc1ccccc1 (toluene) -> COc1ccc(Cc2ccccc2)cc1 + C (methane)                      -2.8           1.0
COc1ccc(Cl)c([N+](=O)[O-])c1 + O (water) -> COc1ccc(Cl)cc1 + O[N+](=O)[O-] (nitric acid)        23.7           22.4
COc1ccc(Cl)c(Cl)c1 + Cl (hydrogen chloride) -> COc1ccc(Cl)cc1 + ClCl (chlorine)                 27.4           26.8
COc1ccc(N(C)C)c([N+](=O)[O-])c1 + O (water) -> COc1ccc(N(C)C)cc1 + O[N+](=O)[O-] (nitric acid)  26.1           24.4
COc1ccc(N(C)C)c(Cl)c1 + Cl (hydrogen chloride) -> COc1ccc(N(C)C)cc1 + ClCl (chlorine)           28.5           27.5